Computed conformers of O=Cc1ncccc1CO (isolated molecules, atoms numbered as in the SMILES, hydrogens last, ±0.4 kJ/mol)

conformer: shape, ΔE (kJ/mol)
1: O1-C2-C3-N4 -170°; C7-C8-C9-O10 111°; C8-C9-O10-H17 77°; hydrogen bond O10-H···O1 1.99 Å, 0.0
2: O1-C2-C3-N4 -180°; C7-C8-C9-O10 0°; C8-C9-O10-H17 -180°, 5.6
3: O1-C2-C3-N4 3°; C7-C8-C9-O10 115°; C8-C9-O10-H17 -56°, 33.2